Conformers, computed (gas phase, atoms numbered as in the SMILES, hydrogens last, machine-learned potential, ±0.4 kJ/mol):

CP(C)[C@H](N)CC#N:

conformer: shape | ΔE (kJ/mol)
1: C1-P2-C4-N5 -171°; P2-C4-N5-H16 -63°; P2-C4-C6-C7 176° | 0.0
2: C1-P2-C4-N5 39°; P2-C4-N5-H16 169°; P2-C4-C6-C7 72° | 3.4

CP(C)[C@H](N)CC(=O)O:

1: C1-P2-C4-N5 -68°; P2-C4-N5-H17 -49°; P2-C4-C6-C7 -172°; C4-C6-C7-O8 142°; C6-C7-O9-H21 3°; hydrogen bond O9-H···N5 1.80 Å | 0.0
2: C1-P2-C4-N5 -51°; P2-C4-N5-H17 58°; P2-C4-C6-C7 -171°; C4-C6-C7-O8 1°; C6-C7-O9-H21 180°; hydrogen bond N5-H···O8 2.29 Å | 2.2
3: C1-P2-C4-N5 -171°; P2-C4-N5-H17 -65°; P2-C4-C6-C7 -178°; C4-C6-C7-O8 8°; C6-C7-O9-H21 -179° | 2.4
4: C1-P2-C4-N5 84°; P2-C4-N5-H17 59°; P2-C4-C6-C7 -167°; C4-C6-C7-O8 142°; C6-C7-O9-H21 3°; hydrogen bond O9-H···N5 1.80 Å | 4.4
5: C1-P2-C4-N5 -170°; P2-C4-N5-H17 36°; P2-C4-C6-C7 69°; C4-C6-C7-O8 -146°; C6-C7-O9-H21 -6°; hydrogen bond O9-H···N5 1.76 Å | 6.1

CP(C)[C@H](N)COC(F)(F)F:

1: C1-P2-C4-N5 -70°; P2-C4-N5-H19 -61°; P2-C4-C6-O7 179°; C4-C6-O7-C8 -177°; C6-O7-C8-F9 180° | 0.0
2: C1-P2-C4-N5 -70°; P2-C4-N5-H19 -60°; P2-C4-C6-O7 177°; C4-C6-O7-C8 104°; C6-O7-C8-F9 64° | 2.7
3: C1-P2-C4-N5 -53°; P2-C4-N5-H19 -173°; P2-C4-C6-O7 -177°; C4-C6-O7-C8 103°; C6-O7-C8-F9 63° | 3.4
4: C1-P2-C4-N5 -176°; P2-C4-N5-H19 59°; P2-C4-C6-O7 59°; C4-C6-O7-C8 -175°; C6-O7-C8-F9 -179° | 4.0
5: C1-P2-C4-N5 -171°; P2-C4-N5-H19 -64°; P2-C4-C6-O7 173°; C4-C6-O7-C8 70°; C6-O7-C8-F9 164° | 5.0

CP(C)[C@H](N)Cc1ccccc1:

1: C1-P2-C4-N5 52°; P2-C4-N5-H20 -175°; P2-C4-C6-C7 -172°; C4-C6-C7-C8 -103° | 0.0
2: C1-P2-C4-N5 -65°; P2-C4-N5-H20 56°; P2-C4-C6-C7 64°; C4-C6-C7-C8 -96° | 1.5
3: C1-P2-C4-N5 81°; P2-C4-N5-H20 55°; P2-C4-C6-C7 -174°; C4-C6-C7-C8 -98° | 1.6
4: C1-P2-C4-N5 -162°; P2-C4-N5-H20 -173°; P2-C4-C6-C7 -177°; C4-C6-C7-C8 -100° | 2.0
5: C1-P2-C4-N5 -168°; P2-C4-N5-H20 59°; P2-C4-C6-C7 65°; C4-C6-C7-C8 -93° | 3.4

CP(C)[C@H](N)Cc1cccs1:

1: C1-P2-C4-N5 -49°; P2-C4-N5-H19 71°; P2-C4-C6-C7 -173°; C4-C6-C7-C8 -105° | 0.0
2: C1-P2-C4-N5 37°; P2-C4-N5-H19 170°; P2-C4-C6-C7 59°; C4-C6-C7-C8 -98° | 0.2
3: C1-P2-C4-N5 80°; P2-C4-N5-H19 57°; P2-C4-C6-C7 -176°; C4-C6-C7-C8 -103° | 1.6
4: C1-P2-C4-N5 -48°; P2-C4-N5-H19 67°; P2-C4-C6-C7 -170°; C4-C6-C7-C8 80° | 2.9
5: C1-P2-C4-N5 -174°; P2-C4-N5-H19 -57°; P2-C4-C6-C7 61°; C4-C6-C7-C8 80° | 3.6